## Conformers (calculated, isolated molecules, atoms numbered as in the SMILES, hydrogens last, ±0.1 kcal/mol)

### OB(O)c1c(Cl)cccc1CC[C@@H]1CN1

| conformer | shape | energy above the lowest (kcal/mol) |
| --- | --- | --- |
| 1 | H16-O1-B2-O3 -1°; O1-B2-O3-H17 -170°; O1-B2-C4-C5 127°; C9-C10-C11-C12 82°; C10-C11-C12-C13 63° | 0.00 |
| 2 | H16-O1-B2-O3 173°; O1-B2-O3-H17 -2°; O1-B2-C4-C5 49°; C9-C10-C11-C12 -106°; C10-C11-C12-C13 60° | 0.47 |
| 3 | H16-O1-B2-O3 3°; O1-B2-O3-H17 -172°; O1-B2-C4-C5 137°; C9-C10-C11-C12 83°; C10-C11-C12-C13 64° | 1.01 |
| 4 | H16-O1-B2-O3 -1°; O1-B2-O3-H17 -4°; O1-B2-C4-C5 108°; C9-C10-C11-C12 74°; C10-C11-C12-C13 61° | 3.52 |
| 5 | H16-O1-B2-O3 4°; O1-B2-O3-H17 -3°; O1-B2-C4-C5 82°; C9-C10-C11-C12 85°; C10-C11-C12-C13 -178° | 4.89 |

### OB(O)c1c(O)ncnc1Cl

| conformer | shape | energy above the lowest (kcal/mol) |
| --- | --- | --- |
| 1 | H12-O1-B2-O3 0°; O1-B2-O3-H13 -180°; O1-B2-C4-C5 0°; C4-C5-O6-H14 0°; hydrogen bond O6-H···O1 1.74 Å | 0.00 |
| 2 | H12-O1-B2-O3 1°; O1-B2-O3-H13 1°; O1-B2-C4-C5 -169°; C4-C5-O6-H14 -3°; hydrogen bond O6-H···O3 1.75 Å | 7.49 |